Geometry and vibrations (calculated, isolated molecules, Å, at the energy minimum)

O=C(CC(F)(F)F)NC[SiH3], C4H8F3NOSi:

Frequencies (harmonic, cm-1): 10, 29, 42, 89, 132, 161, 252, 271, 326, 345, 411, 482, 490, 528, 540, 595, 618, 680, 744, 766, 836, 866, 934, 938, 958, 966, 971, 1072, 1124, 1190, 1258, 1268, 1284, 1298, 1335, 1384, 1450, 1471, 1573, 1753, 2247, 2257, 2276, 3059, 3091, 3124, 3164, 3646
Zero-point energy: 77.6 kcal/mol
Entropy at 298.15 K (vibrations below 60 cm^-1 counted as 60): 446.3 J/(mol K)
Rotational constants (GHz): 1.871, 0.626, 0.554

18
C4H8F3NOSi
H 1.9190 -3.6222 0.2187
C -1.0065 1.7564 -0.5968
Si 1.0244 -2.4798 0.4881
H 1.7408 -1.0664 -1.4179
C 1.6932 -0.9231 -0.3397
F -2.6641 2.5034 0.8795
F -0.9683 1.5116 1.7590
H 0.9587 -2.2442 1.9451
H -0.3305 -2.7545 -0.0193
O -0.2038 0.0983 -2.1131
F -2.4354 0.3718 0.6668
C -1.7741 1.5297 0.6777
H -1.7258 1.8982 -1.3973
H 0.7805 0.6144 0.8245
C -0.1021 0.6016 -1.0099
N 0.8232 0.2215 -0.0989
H -0.4286 2.6713 -0.4739
H 2.6996 -0.6879 0.0073

O=C(CC(F)F)NCC1CCC1, C8H13F2NO:

Frequencies (harmonic, cm-1): 22, 40, 64, 71, 95, 139, 166, 250, 287, 325, 348, 406, 441, 486, 562, 567, 628, 674, 740, 755, 779, 868, 905, 911, 938, 943, 967, 987, 1022, 1066, 1111, 1121, 1146, 1149, 1155, 1206, 1217, 1255, 1258, 1262, 1276, 1277, 1281, 1327, 1350, 1374, 1406, 1409, 1432, 1472, 1478, 1480, 1490, 1517, 1570, 1747, 3046, 3052, 3058, 3069, 3074, 3075, 3112, 3119, 3125, 3128, 3139, 3142, 3661
Zero-point energy: 131.5 kcal/mol
Entropy at 298.15 K (vibrations below 60 cm^-1 counted as 60): 465.5 J/(mol K)
Rotational constants (GHz): 1.510, 0.527, 0.449

25
C8H13F2NO
H -3.5673 1.1147 -0.3238
C -1.7035 -0.7598 -0.5703
N 0.6122 -1.2411 0.1800
H -3.1107 -0.8207 1.2116
H -0.1706 -1.8535 -1.6099
H -1.7013 0.9925 -2.0048
C 2.7206 -0.0963 0.5624
F 1.6874 1.9790 0.8999
H 2.5242 -0.3471 1.6040
H -2.5055 -1.1994 -1.1673
H 3.6690 -0.5367 0.2608
H 0.5811 -1.2964 1.1810
C 2.8351 1.4003 0.4457
O 1.7452 -0.3858 -1.5893
H 3.0054 1.7408 -0.5723
C -2.5640 1.0892 0.0985
H -0.5232 1.0753 -0.6822
H -1.4919 -0.1594 1.5243
C -2.2795 -0.2692 0.7773
H -0.8220 -2.6847 -0.1939
H -2.3981 1.9904 0.6830
C 1.6490 -0.5883 -0.3908
F 3.8433 1.8499 1.2358
C -0.5236 -1.7128 -0.5898
C -1.5115 0.7191 -0.9698

O=C(CC(F)F)NCCCO, C6H11F2NO2:

Frequencies (harmonic, cm-1): 46, 52, 57, 86, 95, 156, 204, 250, 332, 342, 364, 411, 448, 458, 513, 562, 613, 679, 747, 838, 863, 900, 918, 982, 992, 1037, 1091, 1107, 1115, 1140, 1147, 1206, 1214, 1271, 1291, 1309, 1349, 1388, 1394, 1404, 1406, 1428, 1431, 1477, 1480, 1487, 1519, 1572, 1747, 3027, 3036, 3062, 3079, 3080, 3096, 3130, 3136, 3148, 3614, 3815
Zero-point energy: 113.1 kcal/mol
Entropy at 298.15 K (vibrations below 60 cm^-1 counted as 60): 455.1 J/(mol K)
Rotational constants (GHz): 1.607, 0.699, 0.551

22
C6H11F2NO2
F 1.4371 1.8165 -0.3976
C -1.5212 0.4513 2.0036
H -2.5740 0.1710 2.0350
N -0.6156 -0.7649 -0.6957
H 1.4962 -0.1644 -3.0039
H 0.1697 0.8852 -2.4583
O 1.4886 -1.6220 -0.7975
C 1.0241 0.2917 -2.1366
C -0.6624 -0.7815 1.7756
H -2.0533 -1.7451 0.4290
C 2.0230 1.2039 -1.4771
H -1.2717 0.9071 2.9648
C -0.9867 -1.5262 0.4850
H 0.3959 -0.5090 1.7692
H -1.1234 0.0924 -0.8375
H 2.9107 0.6882 -1.1201
O -1.4240 1.4156 0.9592
C 0.6570 -0.8020 -1.1520
H -0.5145 1.7231 0.9148
F 2.3958 2.1901 -2.3266
H -0.8109 -1.4565 2.6220
H -0.4405 -2.4646 0.4448